Geometry and vibrations (computed, gas phase, Å, at the energy minimum):

**CCOC(=O)[C@@H](O)SC, C5H10O3S**

19
C5H10O3S
H 1.8552 2.6025 1.5581
H -1.6746 0.9276 -0.8475
H 0.4831 -2.4412 -0.9638
C -0.3252 -1.7599 -0.7058
H -2.7828 -0.3723 -1.3625
O -0.6830 -0.4809 1.2721
H -2.2482 0.8533 -2.5234
C 1.4374 1.8677 0.8712
C 1.8180 0.4774 1.3208
O 1.3779 -0.5053 0.3576
H 2.8951 0.3470 1.3571
H 1.3860 0.2345 2.2886
H 1.8257 2.0636 -0.1261
C 0.1001 -0.8490 0.4262
O -1.4572 -2.4758 -0.3272
C -1.9521 0.2615 -1.6611
H 0.3560 1.9846 0.8612
H -1.8474 -1.9862 0.4089
S -0.5640 -0.7491 -2.2043

Frequencies (harmonic, cm-1): 43, 59, 84, 112, 161, 189, 194, 234, 287, 344, 363, 429, 461, 514, 648, 731, 740, 815, 819, 890, 944, 978, 996, 1054, 1115, 1128, 1204, 1227, 1285, 1315, 1340, 1358, 1404, 1426, 1454, 1476, 1492, 1495, 1504, 1516, 1770, 3051, 3052, 3090, 3106, 3132, 3134, 3144, 3153, 3158, 3734
Zero-point energy: 403 kJ/mol
Entropy at 298.15 K (vibrations below 60 cm^-1 counted as 60): 433.7 J/(mol K)
Rotational constants (GHz): 2.074, 0.945, 0.825

**CC(=O)N/C=N/C(=O)Cc1cccs1, C9H10N2O2S**

24
C9H10N2O2S
H -0.2678 -2.4062 -2.1831
C -2.8176 -1.6655 -0.0745
H -1.6423 -2.7669 2.8730
C 0.7929 1.0727 -0.7875
H -3.8843 -1.8480 1.8590
C 2.0415 2.6213 0.6005
H -1.8619 -1.7853 -2.6488
C -1.0474 -1.6850 -1.9358
H 3.4186 3.7612 1.7394
H 2.5994 0.6871 0.0544
C -1.8136 -2.4516 1.8579
N 0.6863 -0.0927 -1.2965
S -0.5484 -2.5240 0.7072
C -1.5580 -1.9187 -0.5455
H 3.2466 2.0787 2.2726
N 1.8945 1.3989 -0.0468
H 0.0520 1.8618 -0.8816
C 3.3064 2.7363 1.4054
H 4.1725 2.4410 0.8148
C -0.4675 -0.2939 -2.0832
O -0.9343 0.5405 -2.8231
C -2.9663 -1.9714 1.3061
O 1.2066 3.4896 0.5176
H -3.6080 -1.2801 -0.7014

Frequencies (harmonic, cm-1): 10, 21, 30, 57, 74, 91, 101, 162, 233, 247, 268, 278, 337, 436, 481, 492, 550, 580, 584, 620, 651, 662, 691, 708, 756, 790, 846, 871, 877, 915, 956, 991, 1014, 1039, 1060, 1063, 1096, 1124, 1201, 1228, 1239, 1285, 1298, 1317, 1359, 1396, 1404, 1470, 1475, 1477, 1493, 1520, 1576, 1682, 1762, 1801, 3053, 3065, 3126, 3135, 3155, 3180, 3208, 3225, 3255, 3617
Zero-point energy: 477 kJ/mol
Entropy at 298.15 K (vibrations below 60 cm^-1 counted as 60): 508.7 J/(mol K)
Rotational constants (GHz): 0.917, 0.329, 0.280

**CC(=O)N/C=N\C(=O)Cc1cccs1, C9H10N2O2S**

24
C9H10N2O2S
H 1.9166 0.0450 1.0632
C -0.8688 -2.0327 -0.7958
H 3.9029 2.2461 3.1692
H 4.0099 0.7259 2.2458
H -0.2812 -2.6557 -1.4656
H -1.5010 -2.6627 -0.1710
C -1.7022 -1.0910 -1.6141
C 0.0833 -1.2705 0.0971
H -2.5104 0.5232 -4.4316
H 3.5228 2.2116 1.4350
C 0.1074 0.1235 1.9519
C 2.0221 1.3872 2.6999
C -3.3599 0.5420 -2.4480
N -0.5599 -0.6781 1.1897
O 1.2766 -1.2020 -0.1610
C -1.5269 -0.7818 -2.9354
C -2.4796 0.1566 -3.4176
H -0.3933 0.5821 2.7959
H -0.7443 -1.2196 -3.5370
H -4.1786 1.2363 -2.5316
N 1.4099 0.4864 1.8228
C 3.4621 1.6585 2.3721
S -3.0305 -0.2212 -0.9516
O 1.4228 1.8912 3.6178

Frequencies (harmonic, cm-1): 16, 20, 34, 64, 91, 100, 127, 148, 223, 248, 282, 360, 388, 442, 484, 512, 558, 584, 590, 626, 664, 710, 734, 762, 804, 827, 849, 866, 873, 913, 958, 982, 995, 1040, 1062, 1066, 1096, 1128, 1200, 1212, 1241, 1282, 1297, 1325, 1380, 1398, 1406, 1464, 1472, 1478, 1488, 1491, 1575, 1648, 1709, 1802, 3054, 3069, 3126, 3137, 3180, 3190, 3208, 3225, 3254, 3492
Zero-point energy: 479 kJ/mol
Entropy at 298.15 K (vibrations below 60 cm^-1 counted as 60): 499.9 J/(mol K)
Rotational constants (GHz): 1.326, 0.273, 0.259

**COC/C=C\N(C)CCCl, C7H14ClNO**

24
C7H14ClNO
H 2.3689 -0.3430 2.0630
C -1.5233 -0.0262 -0.2380
C -0.6456 -0.2127 0.7698
H -2.5611 -0.0757 0.0617
H 2.5080 0.4839 -0.0376
C 1.5808 -2.2884 1.6159
C 1.5212 0.1562 -0.3624
H 2.1847 -2.4553 0.7285
Cl 2.4254 -3.0713 2.9786
C 1.3952 -0.8049 1.8986
C -1.2511 0.2640 -1.6847
N 0.7251 -0.1219 0.8151
H -1.0645 -0.4367 1.7450
O -0.8690 1.6087 -1.9678
H 0.6214 -2.7852 1.4988
H -1.5429 3.5103 -1.9701
H -0.4398 -0.3447 -2.0749
H 1.0592 0.9561 -0.9352
H -2.1491 0.0254 -2.2638
H -2.1040 2.5460 -0.5865
C -1.8904 2.5298 -1.6578
H -2.8121 2.2871 -2.1971
H 0.8137 -0.6857 2.8126
H 1.6491 -0.7156 -1.0119

Frequencies (harmonic, cm-1): 28, 49, 70, 90, 114, 128, 202, 219, 248, 263, 316, 333, 408, 438, 449, 598, 701, 740, 778, 787, 848, 920, 958, 969, 1046, 1054, 1072, 1110, 1136, 1154, 1174, 1184, 1218, 1273, 1283, 1298, 1323, 1327, 1387, 1394, 1432, 1461, 1474, 1477, 1492, 1497, 1502, 1511, 1513, 1521, 1540, 1690, 2995, 2997, 3014, 3054, 3060, 3084, 3089, 3106, 3120, 3137, 3142, 3148, 3154, 3182
Zero-point energy: 547 kJ/mol
Entropy at 298.15 K (vibrations below 60 cm^-1 counted as 60): 462.0 J/(mol K)
Rotational constants (GHz): 3.643, 0.368, 0.358

**Nc1ccc([P@@H]Cc2ccccc2)cc1, C13H14NP**

29
C13H14NP
H -0.2779 -2.6794 1.1059
C 0.6769 -1.4052 2.5487
H 1.6455 1.0333 -0.6204
P -1.7277 2.0630 0.6311
C -0.2128 1.2990 -1.6564
C 1.3717 -0.4722 -2.1244
C 0.5366 -0.9749 -3.1153
C 0.0359 0.9204 2.4400
C -0.1892 -1.6691 1.4847
N 1.4604 -2.4221 3.0937
H 0.2212 3.0063 -0.4361
C 0.9981 0.6554 -1.4013
H 0.8261 -1.8510 -3.6782
H -2.6669 1.2932 -0.0922
C -0.6732 -0.3398 -3.3800
H 1.4526 0.1250 3.8416
H 1.7510 -2.2593 4.0431
C -1.0430 0.7867 -2.6552
C -0.8248 0.6699 1.3680
C -0.9200 -0.6455 0.9021
H 0.1182 1.9259 2.8341
C 0.7862 -0.0945 3.0171
H -1.2137 3.1844 -1.4337
H -1.3263 -0.7198 -4.1533
H 2.3124 -0.9592 -1.9087
H -1.5671 -0.8716 0.0646
H 1.0794 -3.3461 2.9790
C -0.6425 2.4725 -0.8345
H -1.9871 1.2749 -2.8641

Frequencies (harmonic, cm-1): 22, 34, 54, 85, 96, 168, 226, 268, 292, 334, 348, 376, 394, 410, 411, 481, 515, 559, 613, 628, 646, 648, 663, 708, 720, 735, 784, 825, 831, 833, 845, 856, 870, 924, 957, 958, 976, 984, 1002, 1018, 1032, 1049, 1091, 1094, 1133, 1144, 1159, 1173, 1199, 1204, 1218, 1254, 1308, 1313, 1333, 1355, 1362, 1454, 1461, 1487, 1531, 1540, 1618, 1630, 1648, 1651, 1669, 2400, 3044, 3097, 3163, 3165, 3167, 3172, 3180, 3184, 3186, 3193, 3205, 3569, 3673
Zero-point energy: 620 kJ/mol
Entropy at 298.15 K (vibrations below 60 cm^-1 counted as 60): 486.8 J/(mol K)
Rotational constants (GHz): 0.785, 0.425, 0.315

**CO[C@@]1(O)CCC[C@@H](S(N)(=O)=O)N1, C6H14N2O4S**

27
C6H14N2O4S
H -2.5489 -1.7739 -0.1781
H -1.1387 0.8220 0.2047
O -1.0499 -2.3109 2.7544
N -2.3279 -2.3049 0.6536
H 0.9456 2.3182 0.2759
H 1.1971 -0.6880 2.6206
C -0.9805 1.0465 -2.8104
N -0.5923 0.0656 -0.1982
C 0.8333 -0.0139 1.8466
C 1.4692 1.4404 -0.1057
C 0.4823 0.6655 -0.9718
H -0.5561 0.1965 -3.3414
H 2.2863 1.8008 -0.7335
H -1.1903 1.8501 -3.5088
O 1.1046 -0.4202 -1.6152
H 0.4292 -1.6225 0.4584
O -0.0468 1.5815 -1.8767
H -1.9008 0.7389 -2.3177
H -1.8623 -3.1778 0.4504
H 0.2593 0.7783 2.3339
H 1.8978 -0.0840 -2.0403
H 2.6098 -0.2217 0.6536
H 2.6198 1.1884 1.6976
S -1.5110 -1.4115 1.7485
C -0.0847 -0.7624 0.8886
O -2.3323 -0.2863 2.0646
C 1.9882 0.5853 1.0465

Frequencies (harmonic, cm-1): 61, 66, 94, 114, 153, 180, 216, 241, 268, 277, 300, 323, 360, 381, 392, 441, 485, 497, 524, 527, 555, 583, 638, 671, 781, 821, 874, 884, 902, 911, 947, 970, 1035, 1046, 1077, 1096, 1111, 1137, 1169, 1172, 1189, 1200, 1210, 1233, 1235, 1284, 1298, 1333, 1374, 1382, 1386, 1397, 1415, 1470, 1481, 1494, 1498, 1499, 1505, 1525, 1597, 3040, 3045, 3048, 3050, 3086, 3092, 3102, 3114, 3125, 3157, 3489, 3527, 3642, 3831
Zero-point energy: 590 kJ/mol
Entropy at 298.15 K (vibrations below 60 cm^-1 counted as 60): 477.0 J/(mol K)
Rotational constants (GHz): 1.181, 0.513, 0.422